Reaction thermochemistry, calculated (isolated molecules, 298.15 K, ±2 to 5 kJ/mol)

| reaction | heat of reaction (kJ/mol) | Gibbs energy of reaction (kJ/mol) |
| --- | --- | --- |
| ONc1ccsn1 + chlorine (ClCl) -> ONc1cc(Cl)sn1 + hydrogen chloride (Cl) | -105.5 | -103.9 |
| ONc1ccsn1 + nitric acid (O[N+](=O)[O-]) -> O=[N+]([O-])c1csnc1NO + water (O) | -108.3 | -101.8 |
| ONc1ccsn1 + chlorine (ClCl) -> ONc1nscc1Cl + hydrogen chloride (Cl) | -106.0 | -103.7 |
| ONc1ccsn1 + nitric acid (O[N+](=O)[O-]) -> O=[N+]([O-])c1cc(NO)ns1 + water (O) | -97.2 | -92.2 |
| N#Cc1ccc(CC(=O)SCOC(F)(F)F)cc1 + chlorine (ClCl) -> N#Cc1ccc(CC(=O)SCOC(F)(F)F)cc1Cl + hydrogen chloride (Cl) | -113.2 | -110.4 |
| N#Cc1ccc(CC(=O)SCOC(F)(F)F)cc1 + chlorine (ClCl) -> N#Cc1ccc(CC(=O)SCOC(F)(F)F)c(Cl)c1 + hydrogen chloride (Cl) | -119.9 | -116.2 |
| N#Cc1ccc(CC(=O)SCOC(F)(F)F)cc1 + chlorine (ClCl) -> N#Cc1ccc(CC(=O)SC(Cl)OC(F)(F)F)cc1 + hydrogen chloride (Cl) | -103.3 | -99.5 |
| N#Cc1ccc(CC(=O)SCOC(F)(F)F)cc1 + nitric acid (O[N+](=O)[O-]) -> N#Cc1ccc(CC(=O)SCOC(F)(F)F)c([N+](=O)[O-])c1 + water (O) | -109.7 | -100.8 |
| C=CS(=O)(=O)CCOc1ccccc1 + hydrogen chloride (Cl) -> CC(Cl)S(=O)(=O)CCOc1ccccc1 | -60.6 | -17.4 |
| C=CS(=O)(=O)CCOc1ccccc1 + chlorine (ClCl) -> C=CS(=O)(=O)CC(Cl)Oc1ccccc1 + hydrogen chloride (Cl) | -121.1 | -118.2 |
| C=CS(=O)(=O)CCOc1ccccc1 + nitric acid (O[N+](=O)[O-]) -> C=CS(=O)(=O)CCOc1cccc([N+](=O)[O-])c1 + water (O) | -124.7 | -117.8 |
| C=CS(=O)(=O)CCOc1ccccc1 + water (O) -> O=S(=O)(CCO)CCOc1ccccc1 | -47.2 | -0.7 |
| CC(C)(C)CC(=O)ON=CCCO -> CC(C)(C)CC(=O)ON=CCC=O + hydrogen ([H][H]) | 86.7 | 47.1 |
| CC(C)(C)CC(=O)ON=CCCO + hydrogen ([H][H]) -> CC(C)(C)CC(=O)ONCCCO | -77.2 | -39.5 |
| CC(C)(C)CC(=O)ON=CCCO + chlorine (ClCl) -> CC(C)(C)C(Cl)C(=O)ON=CCCO + hydrogen chloride (Cl) | -107.4 | -104.5 |
| CC(C)(C)CC(=O)ON=CCCO -> C=CC=NOC(=O)CC(C)(C)C + water (O) | 34.7 | -14.6 |
| CC(=O)NC1CCNC2CCCCC21CCCc1ccno1 + chlorine (ClCl) -> CC(=O)NC1CCNC2CCCCC21CCCc1oncc1Cl + hydrogen chloride (Cl) | -101.5 | -97.1 |
| CC(=O)NC1CCNC2CCCCC21CCCc1ccno1 + nitric acid (O[N+](=O)[O-]) -> CC(=O)NC1CCNC2CCCCC21CCCc1oncc1[N+](=O)[O-] + water (O) | -109.2 | -101.1 |
| CC(=O)NC1CCNC2CCCCC21CCCc1ccno1 + chlorine (ClCl) -> CC(=O)NC1CCNC2CCCCC21CCCc1cc(Cl)no1 + hydrogen chloride (Cl) | -107.7 | -106.2 |
| CC(=O)NC1CCNC2CCCCC21CCCc1ccno1 + methane (C) -> ethane (CC) + O=CNC1CCNC2CCCCC12CCCc1ccno1 | 42.6 | 41.6 |
| CCOc1cnoc1C + chlorine (ClCl) -> Cc1oncc1OCCCl + hydrogen chloride (Cl) | -110.7 | -108.7 |
| CCOc1cnoc1C + methane (C) -> ethane (CC) + COc1cnoc1C | 25.5 | 22.1 |
| CCOc1cnoc1C + nitric acid (O[N+](=O)[O-]) -> CCOc1c([N+](=O)[O-])noc1C + water (O) | -88.7 | -81.8 |
| CCOc1cnoc1C + chlorine (ClCl) -> CCOc1c(Cl)noc1C + hydrogen chloride (Cl) | -111.8 | -109.2 |